Isomers (calculated, gas phase, 298.15 K):

C8H11BO4S (±3 kJ/mol)

| isomer | enthalpy above the lowest of these (kJ/mol) |
| --- | --- |
| CS(=O)(=O)[C@H](B(O)O)c1ccccc1 | 0 |
| CS(=O)(=O)Cc1cccc(B(O)O)c1 | 6 |
| O=C(CB(O)O)C[C@H](O)c1cccs1 | 8 |
| CS(=O)(=O)c1cccc(CB(O)O)c1 | 17 |
| O=C(Cc1cccs1)C[C@H](O)B(O)O | 38 |

C7H11F2N (±0.8 kJ/mol)

| isomer | enthalpy above the lowest of these (kJ/mol) |
| --- | --- |
| C=C[C@H](N/C=C/C)C(F)F | 0 |
| C=C[C@H](N/C=C\C)C(F)F | 2 |